Computed electron affinities of radicals (gas phase, 298.15 K, ±2 kJ/mol)

radical,anion,electron affinity (kJ/mol)
[NH]Cc1cscc1-c1ccccc1,[NH-]Cc1cscc1-c1ccccc1,127